## Geometry (calculated, gas phase, Å, at the energy minimum)

15
C4H6BrF2NO
H -0.5693 1.7133 1.2726
C 0.2068 -1.2904 -0.2648
Br -1.8024 -0.8708 1.7144
O 1.4120 -1.1489 -0.3305
N -0.4416 -2.3858 -0.7279
F -0.1321 2.1514 -1.2672
H -1.3914 0.1261 -0.4993
C 0.1055 1.0165 0.7779
H 0.8612 0.6899 1.4890
H -1.3852 -2.5667 -0.4383
C 0.7915 1.7737 -0.3344
F 1.3244 2.9122 0.1781
C -0.6831 -0.1725 0.2695
H 1.5757 1.2189 -0.8392
H 0.1280 -3.1670 -0.9998

Structure: NC(=O)[C@@H](Br)CC(F)F

17
C5H8BrNO2
H 2.1586 0.0395 -2.9557
C 1.6026 0.6344 -2.2436
H 1.8909 1.6751 -2.1616
N -2.0133 -1.4476 1.5729
H 1.0583 -1.0894 -1.0018
C 0.6845 0.7474 0.1620
H -1.4481 0.5440 -0.0725
C 0.9657 -0.0156 -1.1020
H 0.7148 1.8148 -0.0526
H -2.0762 -2.3275 2.0535
H -2.7382 -0.7732 1.7371
Br -1.1910 1.6345 2.1270
O 0.2194 -1.7273 1.3199
H 1.4364 0.5148 0.9150
C -0.6898 0.3975 0.6936
O 0.1914 0.4005 -2.2365
C -0.7661 -1.0220 1.2453

Structure: NC(=O)[C@@H](Br)C[C@@H]1CO1